Electron affinities of radicals, calculated (gas phase, 298.15 K, ±2 kJ/mol)

radical: anion | electron affinity (kJ/mol)
[NH]CC=CC([SiH3])C=O: [NH-]CC=CC([SiH3])C=O | 109.7
NCC=C[C]([SiH3])C=O: NCC=C[C-]([SiH3])C=O | 229.0
[NH]c1ccc(C=CCC=O)cc1: [NH-]c1ccc(C=CCC=O)cc1 | 197.2
Nc1ccc(C=C[CH]C=O)cc1: Nc1ccc(C=C[CH-]C=O)cc1 | 177.2
O=C[C](C=CBr)c1ccco1: O=C[C-](C=CBr)c1ccco1 | 223.3
O=C[C](C=CC(F)(F)F)B(O)O: O=C[C-](C=CC(F)(F)F)B(O)O | 289.0
[O]B(O)C(C=O)C=CC(F)(F)F: O=CC(C=CC(F)(F)F)B([O-])O | 380.4
O=C[C](C=CC(F)(F)F)C1CCC1: O=C[C-](C=CC(F)(F)F)C1CCC1 | 242.0
O=C[C](C=CC(F)(F)F)Oc1ccccc1: O=C[C-](C=CC(F)(F)F)Oc1ccccc1 | 261.3
O=C[C](C=CC(F)(F)F)c1ccc(Cl)cc1: O=C[C-](C=CC(F)(F)F)c1ccc(Cl)cc1 | 276.5
O=C[C](C=CC1CC1)OC(F)(F)F: O=C[C-](C=CC1CC1)OC(F)(F)F | 212.2